Calculated proton affinity by substituent (gas phase, 298.15 K, ±2 kJ/mol)

substituent,molecule,product,proton affinity (kJ/mol)
H,O=C(CO)OCCc1ccccc1,O=C(CO)[OH+]CCc1ccccc1,796
cyano,N#CC(O)C(=O)OCCc1ccccc1,N#CC(O)C(=O)[OH+]CCc1ccccc1,751
nitro,O=C(OCCc1ccccc1)C(O)[N+](=O)[O-],O=C([OH+]CCc1ccccc1)C(O)[N+](=O)[O-],741
mercapto,O=C(OCCc1ccccc1)C(O)S,O=C([OH+]CCc1ccccc1)C(O)S,786
ethyl,CCC(O)C(=O)OCCc1ccccc1,CCC(O)C(=O)[OH+]CCc1ccccc1,805